Reaction enthalpies from bond strengths (computed, gas phase, 298.15 K, bond dissociation enthalpies in kcal/mol, ±0.5 kcal/mol)

C=CC(F)CS + chloromethane (CCl) → CCS + C=CC(F)Cl
Broken: C-C in C=CC(F)CS 70.2, C-Cl in chloromethane (CCl) 83.6
Formed: C-C in CCS 83.7, C-Cl in C=CC(F)Cl 69.7
ΔH = 153.8 - 153.4 = 0.4 kcal/mol

C=CCCC(F)Cl + methane (C) → CCCC(F)Cl + ethylene (C=C)
Broken: C-C in C=CCCC(F)Cl 100.9, C-H in methane (C) 104.7
Formed: C-C in CCCC(F)Cl 89.8, C-H in ethylene (C=C) 110.5
ΔH = 205.6 - 200.3 = 5.3 kcal/mol

CC#CCC(F)N(C)C + hydrogen sulfide (S) → CC#CS + CC(F)N(C)C
Broken: C-C in CC#CCC(F)N(C)C 124.2, S-H in hydrogen sulfide (S) 90.9
Formed: C-S in CC#CS 107.3, C-H in CC(F)N(C)C 102.6
ΔH = 215.1 - 209.9 = 5.2 kcal/mol

CC(=O)C(C)F + hydrogen sulfide (S) → CC(=O)S + CCF
Broken: C-C in CC(=O)C(C)F 82.5, S-H in hydrogen sulfide (S) 90.9
Formed: C-S in CC(=O)S 74.1, C-H in CCF 99.2
ΔH = 173.4 - 173.3 = 0.1 kcal/mol